# Reaction thermochemistry, calculated (isolated molecules, 298.15 K, ±0.04 eV)

reaction: type; heat of reaction (eV); ΔG (eV); log10 K
- O=c1cc(-c2cccs2)oc2ccccc12 + chlorine, ClCl = O=c1cc(-c2cccs2)oc2cccc(Cl)c12 + hydrogen chloride, Cl: chlorination of the aromatic ring; -1.006; -0.983; 16.6
- O=c1cc(-c2cccs2)oc2ccccc12 + nitric acid, O[N+](=O)[O-] = O=c1c([N+](=O)[O-])c(-c2cccs2)oc2ccccc12 + water, O: nitration of the aromatic ring with nitric acid; -0.891; -0.835; 14.1
- O=c1cc(-c2ccncc2)oc2ccccc12 + nitric acid, O[N+](=O)[O-] = O=c1c([N+](=O)[O-])c(-c2ccncc2)oc2ccccc12 + water, O: nitration of the aromatic ring with nitric acid; -0.852; -0.800; 13.5
- O=c1cc(-c2ccncc2)oc2ccccc12 + chlorine, ClCl = O=c1cc(-c2ccncc2Cl)oc2ccccc12 + hydrogen chloride, Cl: chlorination of the aromatic ring; -1.104; -1.070; 18.1